Conformers, calculated (isolated molecules, atoms numbered as in the SMILES, hydrogens last, from a machine-learned potential, ±0.004 eV):

**C[S@](=O)C[C@@H](O)[C@@H](O)c1ccco1**

| conformer | shape | relative energy (eV) |
| --- | --- | --- |
| 1 | C1-S2-C4-C5 71°; S2-C4-C5-O6 -60°; C4-C5-O6-H20 107°; C4-C5-C7-O8 -83°; C5-C7-O8-H22 64°; hydrogen bond O6-H···O8 2.04 Å; hydrogen bond O8-H···O3 1.69 Å | 0.000 |
| 2 | C1-S2-C4-C5 54°; S2-C4-C5-O6 -77°; C4-C5-O6-H20 -180°; C4-C5-C7-O8 46°; C5-C7-O8-H22 -84°; hydrogen bond O8-H···O3 1.83 Å | 0.032 |
| 3 | C1-S2-C4-C5 77°; S2-C4-C5-O6 70°; C4-C5-O6-H20 -57°; C4-C5-C7-O8 55°; C5-C7-O8-H22 161°; hydrogen bond O6-H···O3 1.89 Å | 0.083 |
| 4 | C1-S2-C4-C5 164°; S2-C4-C5-O6 -68°; C4-C5-O6-H20 44°; C4-C5-C7-O8 50°; C5-C7-O8-H22 162°; hydrogen bond O6-H···O3 1.90 Å | 0.094 |
| 5 | C1-S2-C4-C5 166°; S2-C4-C5-O6 -55°; C4-C5-O6-H20 31°; C4-C5-C7-O8 -176°; C5-C7-O8-H22 38°; hydrogen bond O6-H···O3 1.83 Å; hydrogen bond O8-H···O6 2.09 Å | 0.104 |

**CS[C@H](O)[C@@H](O)CBr**

| conformer | shape | relative energy (eV) |
| --- | --- | --- |
| 1 | C1-S2-C3-O4 -65°; S2-C3-O4-H13 -68°; S2-C3-C5-O6 70°; C3-C5-O6-H15 172°; C3-C5-C7-Br8 -177° | 0.000 |
| 2 | C1-S2-C3-O4 -71°; S2-C3-O4-H13 -42°; S2-C3-C5-O6 173°; C3-C5-O6-H15 -36°; C3-C5-C7-Br8 -54°; hydrogen bond O6-H···O4 2.14 Å | 0.033 |
| 3 | C1-S2-C3-O4 64°; S2-C3-O4-H13 44°; S2-C3-C5-O6 77°; C3-C5-O6-H15 41°; C3-C5-C7-Br8 68°; hydrogen bond O6-H···O4 2.11 Å | 0.035 |
| 4 | C1-S2-C3-O4 -54°; S2-C3-O4-H13 -75°; S2-C3-C5-O6 72°; C3-C5-O6-H15 -70°; C3-C5-C7-Br8 173°; hydrogen bond O4-H···O6 2.23 Å | 0.043 |
| 5 | C1-S2-C3-O4 -62°; S2-C3-O4-H13 -168°; S2-C3-C5-O6 176°; C3-C5-O6-H15 179°; C3-C5-C7-Br8 -176°; hydrogen bond O4-H···O6 2.15 Å | 0.047 |

**CS[C@H](O)[C@@H](O)CC(=O)O**

| conformer | shape | relative energy (eV) |
| --- | --- | --- |
| 1 | C1-S2-C3-O4 -53°; S2-C3-O4-H15 -74°; S2-C3-C5-O6 70°; C3-C5-O6-H17 -62°; C3-C5-C7-C8 71°; hydrogen bond O4-H···O6 2.26 Å | 0.000 |
| 2 | C1-S2-C3-O4 55°; S2-C3-O4-H15 -87°; S2-C3-C5-O6 78°; C3-C5-O6-H17 173°; C3-C5-C7-C8 -176°; hydrogen bond O4-H···O6 2.11 Å; hydrogen bond O6-H···O9 1.97 Å | 0.035 |
| 3 | C1-S2-C3-O4 -67°; S2-C3-O4-H15 -43°; S2-C3-C5-O6 174°; C3-C5-O6-H17 -46°; C3-C5-C7-C8 172°; hydrogen bond O6-H···O4 2.19 Å | 0.064 |
| 4 | C1-S2-C3-O4 56°; S2-C3-O4-H15 56°; S2-C3-C5-O6 177°; C3-C5-O6-H17 -46°; C3-C5-C7-C8 78°; hydrogen bond O6-H···O4 2.14 Å | 0.087 |
| 5 | C1-S2-C3-O4 62°; S2-C3-O4-H15 44°; S2-C3-C5-O6 75°; C3-C5-O6-H17 45°; C3-C5-C7-C8 72°; hydrogen bond O6-H···O4 2.16 Å | 0.090 |

**CS[C@H](O)[C@H](O)CC(C)=O**

| conformer | shape | relative energy (eV) |
| --- | --- | --- |
| 1 | C1-S2-C3-O4 -64°; S2-C3-O4-H15 -68°; S2-C3-C5-O6 170°; C3-C5-O6-H17 -29°; C3-C5-C7-C8 64°; hydrogen bond O4-H···O10 1.78 Å; hydrogen bond O6-H···O4 2.11 Å | 0.000 |
| 2 | C1-S2-C3-O4 -68°; S2-C3-O4-H15 -172°; S2-C3-C5-O6 179°; C3-C5-O6-H17 -178°; C3-C5-C7-C8 175°; hydrogen bond O4-H···O6 2.20 Å; hydrogen bond O6-H···O10 1.97 Å | 0.028 |
| 3 | C1-S2-C3-O4 52°; S2-C3-O4-H15 -92°; S2-C3-C5-O6 75°; C3-C5-O6-H17 170°; C3-C5-C7-C8 -177°; hydrogen bond O4-H···O6 2.12 Å; hydrogen bond O6-H···O10 2.05 Å | 0.064 |
| 4 | C1-S2-C3-O4 -51°; S2-C3-O4-H15 -82°; S2-C3-C5-O6 73°; C3-C5-O6-H17 -64°; C3-C5-C7-C8 -60°; hydrogen bond O4-H···O6 2.16 Å | 0.078 |
| 5 | C1-S2-C3-O4 60°; S2-C3-O4-H15 50°; S2-C3-C5-O6 75°; C3-C5-O6-H17 48°; C3-C5-C7-C8 -62°; hydrogen bond O6-H···O4 2.17 Å | 0.089 |

**CS[C@H](O)[C@@H](O)CC(C)=O**

| conformer | shape | relative energy (eV) |
| --- | --- | --- |
| 1 | C1-S2-C3-O4 -62°; S2-C3-O4-H15 -163°; S2-C3-C5-O6 173°; C3-C5-O6-H17 -174°; C3-C5-C7-C8 -177°; hydrogen bond O4-H···O6 2.10 Å; hydrogen bond O6-H···O10 2.04 Å | 0.000 |
| 2 | C1-S2-C3-O4 65°; S2-C3-O4-H15 52°; S2-C3-C5-O6 -180°; C3-C5-O6-H17 -52°; C3-C5-C7-C8 174° | 0.040 |
| 3 | C1-S2-C3-O4 -76°; S2-C3-O4-H15 -37°; S2-C3-C5-O6 170°; C3-C5-O6-H17 -38°; C3-C5-C7-C8 -65°; hydrogen bond O6-H···O4 2.10 Å | 0.044 |
| 4 | C1-S2-C3-O4 -67°; S2-C3-O4-H15 -46°; S2-C3-C5-O6 -180°; C3-C5-O6-H17 -45°; C3-C5-C7-C8 89°; hydrogen bond O6-H···O4 2.23 Å | 0.075 |
| 5 | C1-S2-C3-O4 -59°; S2-C3-O4-H15 -78°; S2-C3-C5-O6 -82°; C3-C5-O6-H17 -58°; C3-C5-C7-C8 62°; hydrogen bond O4-H···O10 1.84 Å | 0.086 |

**CS[C@H](O)[C@@H](O)C[C@H]1CO1**

| conformer | shape | relative energy (eV) |
| --- | --- | --- |
| 1 | C1-S2-C3-O4 -63°; S2-C3-O4-H15 -71°; S2-C3-C5-O6 70°; C3-C5-O6-H17 159°; C3-C5-C7-C8 -179°; hydrogen bond O4-H···O6 2.22 Å; hydrogen bond O6-H···O10 1.90 Å | 0.000 |
| 2 | C1-S2-C3-O4 -51°; S2-C3-O4-H15 -76°; S2-C3-C5-O6 71°; C3-C5-O6-H17 -66°; C3-C5-C7-C8 177°; hydrogen bond O4-H···O6 2.22 Å | 0.001 |
| 3 | C1-S2-C3-O4 66°; S2-C3-O4-H15 52°; S2-C3-C5-O6 -180°; C3-C5-O6-H17 -51°; C3-C5-C7-C8 171° | 0.013 |
| 4 | C1-S2-C3-O4 -62°; S2-C3-O4-H15 -160°; S2-C3-C5-O6 169°; C3-C5-O6-H17 175°; C3-C5-C7-C8 177°; hydrogen bond O4-H···O6 2.06 Å; hydrogen bond O6-H···O10 1.94 Å | 0.036 |
| 5 | C1-S2-C3-O4 -67°; S2-C3-O4-H15 -42°; S2-C3-C5-O6 173°; C3-C5-O6-H17 -43°; C3-C5-C7-C8 179°; hydrogen bond O6-H···O4 2.16 Å | 0.037 |